## Proton affinities, calculated (gas phase, 298.15 K, ±0.5 kcal/mol)

### COCCP(C)(C)=O

| ion formed | atom | proton affinity (kcal/mol) |
| --- | --- | --- |
| COCCP(C)(C)=[OH+] | O | 228.9 |

### COCP(C)(C)=O

| ion formed | atom | proton affinity (kcal/mol) |
| --- | --- | --- |
| COCP(C)(C)=[OH+] | O | 221.2 |

### CP(C)(=O)CB(O)O

| ion formed | atom | proton affinity (kcal/mol) |
| --- | --- | --- |
| CP(C)(=[OH+])CB(O)O | O | 220.7 |
| CP(C)(=O)CB(O)[OH2+] | O | 188.8 |

### CP(C)(=O)CC(F)F

| ion formed | atom | proton affinity (kcal/mol) |
| --- | --- | --- |
| CP(C)(=[OH+])CC(F)F | O | 217.1 |

### CP(C)(=O)CC(N)=O

| ion formed | atom | proton affinity (kcal/mol) |
| --- | --- | --- |
| CP(C)(=[OH+])CC(N)=O | O | 223.4 |
| CP(C)(=O)CC(N)=[OH+] | O | 212.6 |

### CP(C)(=O)CC1CC1

| ion formed | atom | proton affinity (kcal/mol) |
| --- | --- | --- |
| CP(C)(=[OH+])CC1CC1 | O | 224.1 |

### CP(C)(=O)CCC#N

| ion formed | atom | proton affinity (kcal/mol) |
| --- | --- | --- |
| CP(C)(=[OH+])CCC#N | O | 218.4 |
| CP(C)(=O)CCC#[NH+] | N | 191.0 |

### CP(C)(=O)CCC(=O)O

| ion formed | atom | proton affinity (kcal/mol) |
| --- | --- | --- |
| CP(C)(=[OH+])CCC(=O)O | O | 227.1 |